Geometry, computed (gas phase, Å, at the energy minimum)

**[SiH3]COCC1CC1, C5H12OSi**

19
C5H12OSi
Si -1.8272 -0.0878 2.8838
C -1.2473 -0.8787 1.2803
O -0.5559 0.1045 0.5303
C -0.1009 -0.4003 -0.7114
C 0.5951 0.6863 -1.4611
C 2.0358 0.9667 -1.1569
C 1.6580 0.3000 -2.4504
H -0.6717 0.3991 3.6587
H -2.5487 -1.1067 3.6742
H -2.7362 1.0358 2.5941
H -2.1051 -1.2668 0.7145
H -0.5938 -1.7365 1.4900
H -0.9557 -0.7837 -1.2824
H 0.5887 -1.2382 -0.5411
H -0.0249 1.5344 -1.7151
H 2.3719 1.9909 -1.1929
H 2.5039 0.3590 -0.3967
H 1.7325 0.8734 -3.3607
H 1.8816 -0.7515 -2.5571

Rotational constants (GHz): 7.670, 0.763, 0.730

**COc1ccc([C@H](O)/C=C/C(=O)CF)cc1, C12H13FO3**

29
C12H13FO3
C 2.0026 3.0373 -3.8278
O 0.7540 2.6704 -3.2729
C 0.7515 1.6342 -2.3962
C -0.4966 1.3014 -1.8573
C -0.6066 0.2605 -0.9573
C 0.5204 -0.4796 -0.5800
C 0.3823 -1.6271 0.3951
O -0.5601 -2.5904 -0.0479
C -0.0423 -1.1282 1.7377
C -1.1785 -1.4670 2.3535
C -1.4855 -0.8890 3.6781
O -0.7714 -0.0933 4.2552
C -2.7633 -1.3126 4.3779
F -3.5169 -2.1924 3.6262
C 1.7506 -0.1415 -1.1204
C 1.8811 0.9144 -2.0251
H 2.6970 3.3638 -3.0521
H 1.7991 3.8614 -4.5028
H 2.4442 2.2103 -4.3861
H -1.3590 1.8780 -2.1592
H -1.5718 0.0067 -0.5394
H 1.3704 -2.0904 0.5101
H -0.3817 -2.7633 -0.9747
H 0.6305 -0.4290 2.2216
H -1.8741 -2.1615 1.9095
H -3.3608 -0.4257 4.5822
H -2.5003 -1.7940 5.3188
H 2.6317 -0.7046 -0.8390
H 2.8534 1.1512 -2.4276

Rotational constants (GHz): 1.210, 0.191, 0.186

**CC(C)[C@H](Cl)[C@]12[C@H](Br)[C@@]1(C(C)C)[C@](F)(N(C)CCl)C[C@]2(Br)CO, C16H26Br2Cl2FNO**

49
C16H26Br2Cl2FNO
C 2.2900 2.7555 -2.6567
C 1.1422 2.5813 -1.6653
C 1.1929 3.7347 -0.6651
C 1.2156 1.2227 -0.9513
Cl 1.4567 -0.0981 -2.1759
C 0.0576 0.8433 -0.0510
C 0.1097 1.1536 1.4216
Br 1.5753 2.0330 2.2762
C 0.1993 -0.2914 0.9994
C 1.4894 -1.0294 1.3644
C 1.4404 -1.4238 2.8433
C 1.9117 -2.2507 0.5480
C -1.1740 -0.9354 1.2012
F -1.4858 -0.8572 2.5559
N -1.1993 -2.3586 0.9105
C -2.2629 -3.1131 1.5661
C -0.9600 -2.7577 -0.4167
Cl -2.4445 -2.8184 -1.5216
C -2.1840 -0.0439 0.4484
C -1.4000 0.8512 -0.5296
Br -2.1629 2.6982 -0.3982
C -1.6397 0.4466 -1.9877
O -3.0086 0.4167 -2.3073
H 3.2501 2.6134 -2.1563
H 2.2331 2.0586 -3.4874
H 2.2697 3.7688 -3.0561
H 0.1981 2.6364 -2.2092
H 0.4316 3.6654 0.1053
H 2.1691 3.7762 -0.1816
H 1.0424 4.6710 -1.2019
H 2.1296 1.1967 -0.3590
H -0.8008 1.5085 1.8792
H 2.2858 -0.2921 1.2508
H 2.4166 -1.7990 3.1507
H 1.1776 -0.5841 3.4829
H 0.7079 -2.2148 2.9974
H 1.2766 -3.1073 0.7604
H 2.9264 -2.5158 0.8477
H 1.9241 -2.0632 -0.5211
H -3.2583 -2.7653 1.2763
H -2.1569 -3.0514 2.6426
H -2.1678 -4.1516 1.2566
H -0.6062 -3.7825 -0.4491
H -0.2611 -2.0962 -0.9162
H -2.7155 0.5498 1.1867
H -2.9178 -0.6281 -0.1011
H -1.2765 -0.5665 -2.1363
H -1.0873 1.1026 -2.6594
H -3.3496 1.3112 -2.2106

Rotational constants (GHz): 0.188, 0.155, 0.128

**CC(C)[C@H](Cl)[C@]12[C@@H](Br)[C@@]1(C(C)C)[C@](F)(N(C)CCl)C[C@@]2(Br)CO, C16H26Br2Cl2FNO**

49
C16H26Br2Cl2FNO
C -1.3502 1.4408 -2.8280
C -1.5063 0.0523 -2.2149
C -2.3782 -0.7930 -3.1405
C -2.0958 -0.0032 -0.7878
Cl -3.3208 1.3020 -0.5633
C -1.1348 -0.1078 0.4157
C -1.0987 0.9847 1.4363
Br -1.4944 0.9085 3.3185
C 0.1836 0.6780 0.7251
C 0.7421 1.8662 -0.0521
C 1.6086 1.5694 -1.2755
C 1.4888 2.8054 0.8956
C 1.1209 -0.2453 1.5129
F 1.4346 0.3903 2.7054
N 2.4156 -0.4380 0.8699
C 3.5876 -0.4781 1.7377
C 2.4933 -1.2967 -0.2322
Cl 2.8406 -3.0786 0.1712
C 0.3039 -1.5079 1.8517
C -0.9500 -1.5275 0.9717
Br -0.6678 -2.7877 -0.5358
C -2.1254 -2.1008 1.7510
O -3.2818 -2.1765 0.9400
H -0.7643 1.3606 -3.7439
H -2.3251 1.8501 -3.0864
H -0.8557 2.1527 -2.1753
H -0.5245 -0.4196 -2.1480
H -3.3917 -0.3893 -3.1678
H -2.4275 -1.8272 -2.8037
H -1.9838 -0.7778 -4.1564
H -2.7057 -0.8965 -0.7206
H -1.5626 1.8925 1.0838
H -0.1407 2.4060 -0.4017
H 1.1892 0.7895 -1.9078
H 2.6123 1.2759 -0.9801
H 1.6879 2.4739 -1.8796
H 1.7600 3.7204 0.3690
H 0.8796 3.0703 1.7593
H 2.4044 2.3394 1.2572
H 3.5595 -1.3133 2.4413
H 4.4577 -0.6080 1.0971
H 3.6891 0.4505 2.2878
H 1.5691 -1.3211 -0.7980
H 3.3360 -1.0409 -0.8658
H 0.8924 -2.4132 1.7384
H 0.0039 -1.4201 2.8960
H -2.2975 -1.4508 2.6089
H -1.8332 -3.0917 2.1110
H -4.0442 -2.2689 1.5125

Rotational constants (GHz): 0.177, 0.164, 0.135

**CC(C)[C@H](Cl)[C@]12[C@@H](Br)[C@@]1(C(C)C)[C@@](F)(N(C)CCl)C[C@]2(Br)CO, C16H26Br2Cl2FNO**

49
C16H26Br2Cl2FNO
C 2.0305 3.4535 1.4520
C 1.7373 2.2187 0.6022
C 2.8519 2.0716 -0.4302
C 1.5044 1.0050 1.5346
Cl 3.0690 0.1928 1.9001
C 0.3854 0.0163 1.1789
C 0.6458 -1.4520 1.1575
Br -0.1025 -2.8123 2.2925
C 0.1572 -0.8365 -0.1188
C 1.1555 -0.9224 -1.2704
C 0.8922 0.0259 -2.4372
C 1.2952 -2.3525 -1.7934
C -1.3418 -0.7432 -0.3959
F -1.5158 0.4181 -1.1597
N -1.8709 -1.8080 -1.2209
C -1.7664 -3.1559 -0.6824
C -3.1071 -1.5581 -1.8523
Cl -4.5914 -1.6672 -0.7540
C -2.0085 -0.4619 0.9491
C -1.0045 0.4425 1.6597
Br -1.1232 0.2444 3.6337
C -1.3372 1.9215 1.4175
O -2.6480 2.2456 1.8088
H 2.1944 4.3242 0.8187
H 2.9347 3.2903 2.0403
H 1.2170 3.6835 2.1398
H 0.8017 2.3733 0.0621
H 2.7747 1.1669 -1.0231
H 3.8255 2.0751 0.0558
H 2.8112 2.9216 -1.1112
H 1.2143 1.3888 2.5127
H 1.6986 -1.6793 1.0983
H 2.1188 -0.6591 -0.8266
H 0.0031 -0.2774 -2.9864
H 1.7414 -0.0082 -3.1206
H 0.7531 1.0553 -2.1147
H 1.5050 -3.0579 -0.9884
H 2.1208 -2.4008 -2.5032
H 0.3893 -2.6677 -2.3077
H -2.4406 -3.3219 0.1609
H -0.7504 -3.3575 -0.3654
H -2.0276 -3.8547 -1.4759
H -3.2914 -2.3178 -2.6029
H -3.1493 -0.5640 -2.2717
H -2.9626 0.0395 0.8167
H -2.1719 -1.3898 1.4883
H -1.2892 2.1150 0.3486
H -0.6103 2.5536 1.9292
H -2.7171 2.0827 2.7551

Rotational constants (GHz): 0.188, 0.144, 0.132